# Calculated bonds broken and formed (isolated molecules, 298.15 K, bond dissociation enthalpies in kJ/mol, ±2 kJ/mol)

N#Cc1ccc(Br)o1 + water (O) → Oc1ccc(Br)o1 + hydrogen cyanide (C#N): ΔH 53 kJ/mol
  broken: C-C in N#Cc1ccc(Br)o1 579, O-H in water (O) 496
  formed: C-O in Oc1ccc(Br)o1 494, C-H in hydrogen cyanide (C#N) 528

N#Cc1ccc(C(=O)O)o1 + hydrogen chloride (Cl) → O=C(O)Cl + 2-cyanofuran (N#Cc1ccco1): ΔH 42 kJ/mol
  broken: C-C in N#Cc1ccc(C(=O)O)o1 467, Cl-H in hydrogen chloride (Cl) 431
  formed: C-Cl in O=C(O)Cl 352, C-H in 2-cyanofuran (N#Cc1ccco1) 504